## Heats of reaction (calculated, isolated molecules, 298.15 K, ±0.5 kcal/mol)

| reaction | ΔH (kcal/mol) | ΔG (kcal/mol) | log10 K |
| --- | --- | --- | --- |
| CC=CNC(C)=O + C=CC=C (1,3-butadiene) = CC(=O)NC1CC=CCC1C | -38.4 | -23.2 | 17.0 |
| CC=CNC(C)=O + Cl (hydrogen chloride) = CCC(Cl)NC(C)=O | -13.5 | -2.7 | 2.0 |
| CC=CN[N+](=O)[O-] + Cl (hydrogen chloride) = CC(Cl)CN[N+](=O)[O-] | -15.9 | -4.4 | 3.2 |
| CC=CN[N+](=O)[O-] + ClCl (chlorine) = O=[N+]([O-])NC=CCCl + Cl (hydrogen chloride) | -27.6 | -26.7 | 19.5 |